## Computed reaction enthalpies from bond strengths (gas phase, 298.15 K, bond dissociation enthalpies in kcal/mol, machine-learned potential, ±0.6 kcal/mol)

BrC1CCCC(c2ccccc2)O1 + O -> OC1CCCC(Br)O1 + c1ccccc1; broken C-C in BrC1CCCC(c2ccccc2)O1 101.9, O-H in O 118.6; formed C-O in OC1CCCC(Br)O1 100.2, C-H in c1ccccc1 112.6; ΔH 220.5 - 212.8 = 7.7 kcal/mol